Computed bonds broken and formed (gas phase, 298.15 K, bond dissociation enthalpies in kJ/mol, machine-learned potential, ±2 kJ/mol)

C#CN1CCN(OC)CC1 + ammonia, N -> CON + C#CN1CCNCC1
Broken: O-N in C#CN1CCN(OC)CC1 230.5, N-H in ammonia, N 448.6
Formed: O-N in CON 231.3, N-H in C#CN1CCNCC1 395.5
ΔH = 679.1 - 626.8 = 52.3 kJ/mol